## Calculated vibrations (isolated molecules, harmonic)

### NCCC(=O)OCB(O)O, C4H10BNO4

Vibrational wavenumbers, cm⁻¹: 46, 72, 95, 136, 179, 221, 257, 304, 328, 350, 437, 446, 460, 542, 591, 668, 742, 776, 844, 857, 907, 933, 941, 973, 1025, 1051, 1066, 1093, 1142, 1174, 1250, 1276, 1284, 1304, 1342, 1397, 1418, 1426, 1454, 1468, 1487, 1522, 1656, 1790, 3028, 3075, 3076, 3104, 3131, 3137, 3474, 3494, 3578, 3858
Zero-point energy: 102.5 kcal/mol
Entropy at 298.15 K (vibrations below 60 cm^-1 counted as 60): 423.2 J/(mol K)
Rotational constants (GHz): 2.197, 0.901, 0.749

### O=C(Nc1ccccn1)c1cccc(Br)c1, C12H9BrN2O

Vibrational wavenumbers, cm⁻¹: 29, 39, 56, 76, 139, 164, 188, 239, 257, 308, 317, 364, 416, 419, 454, 512, 531, 611, 629, 633, 664, 689, 745, 756, 761, 794, 820, 863, 908, 909, 922, 943, 984, 1005, 1008, 1013, 1016, 1068, 1094, 1112, 1120, 1146, 1167, 1184, 1254, 1279, 1303, 1315, 1336, 1339, 1444, 1470, 1491, 1512, 1562, 1615, 1630, 1641, 1646, 1743, 3180, 3196, 3196, 3197, 3213, 3218, 3219, 3258, 3620
Zero-point energy: 117.1 kcal/mol
Entropy at 298.15 K (vibrations below 60 cm^-1 counted as 60): 492.4 J/(mol K)
Rotational constants (GHz): 0.838, 0.167, 0.141

### COC[C@@H]1[C@@H](C#N)[C@@H](S)C[C@H]2[C@@H]1CNC[C@@H]2O, C12H20N2O2S

Vibrational wavenumbers, cm⁻¹: 51, 61, 78, 101, 117, 126, 145, 167, 176, 196, 221, 225, 240, 258, 281, 291, 309, 343, 346, 367, 426, 444, 479, 514, 561, 579, 588, 620, 686, 696, 737, 791, 848, 858, 884, 895, 917, 948, 966, 986, 1001, 1015, 1029, 1052, 1062, 1074, 1090, 1101, 1136, 1160, 1163, 1172, 1183, 1191, 1201, 1211, 1235, 1241, 1246, 1270, 1285, 1299, 1307, 1326, 1336, 1344, 1351, 1357, 1377, 1387, 1395, 1403, 1406, 1422, 1424, 1438, 1478, 1483, 1486, 1497, 1501, 1510, 1512, 1528, 2287, 2700, 2977, 2989, 2997, 2999, 3017, 3022, 3036, 3037, 3042, 3048, 3058, 3064, 3082, 3087, 3104, 3118, 3145, 3515, 3836
Zero-point energy: 199.2 kcal/mol
Entropy at 298.15 K (vibrations below 60 cm^-1 counted as 60): 551.0 J/(mol K)
Rotational constants (GHz): 0.535, 0.373, 0.249